Bond strengths of C=CC(CCl)CC(C=C)N(C)C, computed (gas phase, 298.15 K, machine-learned potential, ±2 kJ/mol):

| bond | radicals formed | bond dissociation enthalpy (kJ/mol) |
| --- | --- | --- |
| C-C | vinyl radical, [CH]=C + C=CC(C[CH]CCl)N(C)C | 413 |
| C-C | C=C[CH]CC(C=C)N(C)C + [CH2]Cl | 313 |
| C-Cl | [CH2]C(C=C)CC(C=C)N(C)C + chlorine atom, [Cl] | 361 |
| C-C | C=C[CH]CCl + [CH2]C(C=C)N(C)C | 316 |
| C-C | [CH2]C(C=C)CCl + C=C[CH]N(C)C | 290 |
| C-C | C=CC(CCl)C[CH]N(C)C + vinyl radical, [CH]=C | 385 |
| C-N | C=C[CH]CC(C=C)CCl + C[N]C | 270 |
| C-N | C=CC(CCl)CC(C=C)[N]C + methyl radical, [CH3] | 326 |
| C-H | [CH]=CC(CCl)CC(C=C)N(C)C + hydrogen atom, [H] | 467 |
| C-H | C=[C]C(CCl)CC(C=C)N(C)C + hydrogen atom, [H] | 452 |
| C-H | C=C[C](CCl)CC(C=C)N(C)C + hydrogen atom, [H] | 352 |
| C-H | C=CC([CH]Cl)CC(C=C)N(C)C + hydrogen atom, [H] | 410 |
| C-H | C=CC([CH]C(C=C)N(C)C)CCl + hydrogen atom, [H] | 415 |
| C-H | C=C[C](CC(C=C)CCl)N(C)C + hydrogen atom, [H] | 331 |
| C-H | C=[C]C(CC(C=C)CCl)N(C)C + hydrogen atom, [H] | 450 |
| C-H | [CH]=CC(CC(C=C)CCl)N(C)C + hydrogen atom, [H] | 463 |
| C-H | [CH2]N(C)C(C=C)CC(C=C)CCl + hydrogen atom, [H] | 390 |